# Calculated tautomeric equilibria (gas phase, 298.15 K, ±0.011 to 0.03 eV)

tautomer A,tautomer B,ΔH (A to B) (eV),ΔG (A to B) (eV),B at equilibrium (%)
O=C1CC1Cl,OC1=CC1Cl,0.567,0.561,<1
O=C1CC1Cl,OC1=C(Cl)C1,0.937,0.921,<1
O=C1CC1O,OC1=C(O)C1,0.929,0.882,<1
O=C1CC1O,OC1=CC1O,0.576,0.581,<1
O=C1CC1[N+](=O)[O-],[O-][N+](O)=c1cc1O,1.737,1.703,<1
O=C1CC1[N+](=O)[O-],O=[N+]([O-])C1=C(O)C1,1.050,1.026,<1
O=C1CC1[N+](=O)[O-],O=[N+]([O-])C1C=C1O,0.527,0.516,<1
O=C1CC1[N+](=O)[O-],O=C1CC1=[N+]([O-])O,0.921,0.891,<1
O=C1CC1[SiH3],OC1=C([SiH3])C1,0.777,0.753,<1
O=C1CC1[SiH3],OC1=CC1[SiH3],1.158,1.133,<1
O=C1CC1c1ccc(C(F)(F)F)cc1,OC1=CC1c1ccc(C(F)(F)F)cc1,0.840,0.840,<1
O=C1CC1c1ccc(C(F)(F)F)cc1,OC1=C(c2ccc(C(F)(F)F)cc2)C1,0.714,0.697,<1
O=C1CC1c1ccc(F)cc1,OC1=CC1c1ccc(F)cc1,0.851,0.846,<1
O=C1CC1c1ccc(F)cc1,OC1=C(c2ccc(F)cc2)C1,0.733,0.712,<1